Geometry, calculated (gas phase, Å, at the energy minimum):

32
C9H19O2PSi
H -1.5078 -2.4807 -3.3517
H 3.2602 1.6335 3.8596
H -1.6931 -1.9115 -0.3660
H -0.7849 1.7701 -3.3832
Si -1.0058 -0.3637 -2.1607
H -0.9926 2.0558 -1.6514
P 1.4242 0.1024 3.5028
C -1.3195 1.4412 -2.4908
C 0.8225 -0.6747 -1.9416
H -2.9935 -0.7619 -0.7679
O -0.6060 1.5873 2.6919
H -1.3730 1.6451 2.0559
H 1.9820 -1.9928 2.3908
H 1.7259 2.4929 3.6863
H 0.1521 -1.2468 1.1268
H -2.7438 -1.2652 -3.6774
C 2.3337 1.6831 3.2894
H 3.4093 -1.1122 2.9155
C 0.0316 0.4629 2.3755
C 2.4333 -1.0036 2.4431
H 1.3661 -0.4127 -2.8508
C -1.5528 0.0072 0.5710
H 2.5663 -0.6091 1.4357
H 2.5626 1.8849 2.2432
C -0.3882 -0.3432 1.3586
H -1.1831 -1.1759 -4.4911
O -2.2008 1.0429 0.8029
H -2.3821 1.6341 -2.6424
C -1.9249 -0.8659 -0.5776
H 1.0249 -1.7251 -1.7251
H 1.2295 -0.0781 -1.1243
C -1.6722 -1.4202 -3.5469

Structure: CP(C)/C(O)=C/C(=O)C[Si](C)(C)C

29
C9H15F3O2
H 0.6810 0.0190 2.9247
O 1.7989 -0.2695 -1.0216
H 2.6304 0.3723 1.4218
F 3.3804 -1.5592 -0.1245
F 3.2491 -1.2747 -2.2590
H -2.2286 0.7775 -2.2318
H -0.2705 1.2436 -0.7625
H -1.2327 1.5896 2.8711
C -0.6003 1.4700 1.9909
H 1.2657 1.6656 3.0700
O -2.9004 -1.1195 -2.7462
C 0.7806 0.9673 2.3883
C -1.0511 -0.7071 -1.2116
H -2.2510 -1.2368 -3.4421
H 1.8059 1.7191 0.6453
H 0.9005 -1.1833 0.6138
C 1.6502 0.7639 1.1530
C -1.2598 0.5172 1.0012
C 0.9805 -0.1840 0.1770
C -0.4046 0.2845 -0.2478
H -1.2165 -1.6619 -0.7056
H -1.4382 -0.4482 1.4877
H -2.2361 0.9034 0.7084
H -0.3633 -0.8992 -2.0378
C 2.5358 -1.3707 -1.1494
F 1.7948 -2.4866 -1.2295
C -2.3659 -0.2169 -1.7921
H -3.1302 -0.1331 -1.0228
H -0.5049 2.4578 1.5310

Structure: OCC[C@H]1CCCC[C@@H]1OC(F)(F)F

24
C11H12O
C 2.0704 -1.6912 -1.6648
H 3.4215 -3.1716 -2.3389
H -0.6652 1.9425 0.5816
H -1.4770 -0.8859 1.3862
H -2.2632 1.6850 2.8525
H 2.2289 -2.5332 -3.5993
C 0.9705 -0.8183 -2.0119
H 0.6191 -0.8945 -3.0357
H 2.4526 -1.6617 -0.6574
C -1.6927 1.4366 -2.2380
H -2.4942 1.9914 -2.6586
O 1.6829 -0.1027 0.7244
C -0.3988 0.9964 1.0531
C -0.1594 1.1379 2.5649
C 2.6028 -2.5117 -2.5836
C -1.6472 0.7894 2.7910
H -2.5590 0.3701 0.7492
C -0.7772 0.8030 -1.7686
C 0.6442 0.2937 0.2337
C 0.3135 0.0625 -1.2133
H 0.5044 0.3496 2.9140
H -1.8909 0.1325 3.6220
C -1.6880 0.1834 1.3710
H 0.2021 2.0967 2.9266

Structure: C#C/C(=C/C=C)C(=O)C1CCC1